Enthalpies of homolysis, computed (gas phase, 298.15 K, some bonds left out, machine-learned potential, ±0.5 kcal/mol)

CCC1C(=O)OCC1C(=O)OC

| bond | radicals formed | enthalpy of homolysis (kcal/mol) |
| --- | --- | --- |
| C-C | methyl radical ([CH3]) + [CH2]C1C(=O)OCC1C(=O)OC | 90.9 |
| C-C | ethyl radical ([CH2]C) + COC(=O)C1[CH]C(=O)OC1 | 86.4 |
| C-C | CCC1[CH]COC1=O + CO[C]=O | 92.0 |
| C-O | CCC1C(=O)OCC1[C]=O + methoxy radical (C[O]) | 102.4 |
| C-O | CCC1C(=O)OCC1C([O])=O + methyl radical ([CH3]) | 89.4 |
| C-H | [CH2]CC1C(=O)OCC1C(=O)OC + hydrogen atom ([H]) | 101.3 |
| C-H | C[CH]C1C(=O)OCC1C(=O)OC + hydrogen atom ([H]) | 99.4 |
| C-H | CC[C]1C(=O)OCC1C(=O)OC + hydrogen atom ([H]) | 92.6 |
| C-H | CCC1C(=O)O[CH]C1C(=O)OC + hydrogen atom ([H]) | 98.5 |
| C-H | CCC1[C](C(=O)OC)COC1=O + hydrogen atom ([H]) | 91.8 |
| C-H | [CH2]OC(=O)C1COC(=O)C1CC + hydrogen atom ([H]) | 99.8 |

C#Cc1cc(OC(C)=O)no1

| bond | radicals formed | enthalpy of homolysis (kcal/mol) |
| --- | --- | --- |
| C-C | [C]#C + CC(=O)Oc1c[c]on1 | 144.0 |
| C-O | C#Cc1c[c]no1 + CC([O])=O | 102.6 |
| C-O | C#Cc1cc([O])no1 + acetyl radical (C[C]=O) | 78.8 |
| C-C | C#Cc1cc(O[C]=O)no1 + methyl radical ([CH3]) | 95.2 |
| C-H | [C]#Cc1cc(OC(C)=O)no1 + hydrogen atom ([H]) | 131.5 |
| C-H | C#Cc1[c]c(OC(C)=O)no1 + hydrogen atom ([H]) | 122.1 |
| C-H | C#Cc1cc(OC([CH2])=O)no1 + hydrogen atom ([H]) | 98.4 |

CS(=O)C(=CC(N)=O)C1CC1

| bond | radicals formed | enthalpy of homolysis (kcal/mol) |
| --- | --- | --- |
| C-S | methyl radical ([CH3]) + NC(=O)C=C([S]=O)C1CC1 | 51.5 |
| C-S | C[S]=O + NC(=O)C=[C]C1CC1 | 60.7 |
| C-C | [CH]=C(C1CC1)S(C)=O + N[C]=O | 98.7 |
| C-N | CS(=O)C(=C[C]=O)C1CC1 + amino radical ([NH2]) | 98.9 |
| C-C | CS(=O)[C]=CC(N)=O + [CH]1CC1 | 107.4 |
| C-H | [CH2]S(=O)C(=CC(N)=O)C1CC1 + hydrogen atom ([H]) | 101.7 |
| C-H | CS(=O)C(=[C]C(N)=O)C1CC1 + hydrogen atom ([H]) | 106.8 |
| N-H | CS(=O)C(=CC([NH])=O)C1CC1 + hydrogen atom ([H]) | 112.6 |
| C-H | CS(=O)C(=CC(N)=O)[C]1CC1 + hydrogen atom ([H]) | 94.3 |
| C-H | CS(=O)C(=CC(N)=O)C1[CH]C1 + hydrogen atom ([H]) | 107.6 |

N#CC1CCC(=O)C(CN)C1

| bond | radicals formed | enthalpy of homolysis (kcal/mol) |
| --- | --- | --- |
| C-C | [C]#N + NCC1C[CH]CCC1=O | 120.1 |
| C-C | N#CC1C[CH]C(=O)CC1 + [CH2]N | 76.7 |
| C-N | [CH2]C1CC(C#N)CCC1=O + amino radical ([NH2]) | 87.7 |
| C-H | N#C[C]1CCC(=O)C(CN)C1 + hydrogen atom ([H]) | 91.3 |
| C-H | N#CC1[CH]CC(=O)C(CN)C1 + hydrogen atom ([H]) | 100.2 |
| C-H | N#CC1C[CH]C(=O)C(CN)C1 + hydrogen atom ([H]) | 92.9 |
| C-H | N#CC1CCC(=O)[C](CN)C1 + hydrogen atom ([H]) | 91.2 |
| C-H | N#CC1CCC(=O)C([CH]N)C1 + hydrogen atom ([H]) | 92.7 |
| N-H | N#CC1CCC(=O)C(C[NH])C1 + hydrogen atom ([H]) | 100.9 |
| C-H | N#CC1[CH]C(CN)C(=O)CC1 + hydrogen atom ([H]) | 100.2 |

COC(O)C(=O)CC(N)=O

| bond | radicals formed | enthalpy of homolysis (kcal/mol) |
| --- | --- | --- |
| C-O | methyl radical ([CH3]) + NC(=O)CC(=O)C([O])O | 83.0 |
| C-O | methoxy radical (C[O]) + NC(=O)CC(=O)[CH]O | 71.4 |
| C-O | CO[CH]C(=O)CC(N)=O + hydroxyl radical ([OH]) | 86.2 |
| C-C | CO[CH]O + NC(=O)C[C]=O | 82.1 |
| C-C | COC(O)[C]=O + [CH2]C(N)=O | 84.8 |
| C-C | [CH2]C(=O)C(O)OC + N[C]=O | 80.9 |
| C-N | COC(O)C(=O)C[C]=O + amino radical ([NH2]) | 100.4 |
| C-H | [CH2]OC(O)C(=O)CC(N)=O + hydrogen atom ([H]) | 97.5 |
| C-H | CO[C](O)C(=O)CC(N)=O + hydrogen atom ([H]) | 78.5 |
| C-H | COC(O)C(=O)[CH]C(N)=O + hydrogen atom ([H]) | 90.8 |
| N-H | COC(O)C(=O)CC([NH])=O + hydrogen atom ([H]) | 113.8 |

CCc1cc(C(C)=O)cc(C(F)(F)F)n1

| bond | radicals formed | enthalpy of homolysis (kcal/mol) |
| --- | --- | --- |
| C-C | methyl radical ([CH3]) + [CH2]c1cc(C(C)=O)cc(C(F)(F)F)n1 | 79.7 |
| C-C | ethyl radical ([CH2]C) + CC(=O)c1c[c]nc(C(F)(F)F)c1 | 101.0 |
| C-C | CCc1c[c]cc(C(F)(F)F)n1 + acetyl radical (C[C]=O) | 96.3 |
| C-C | CCc1cc([C]=O)cc(C(F)(F)F)n1 + methyl radical ([CH3]) | 86.7 |
| C-C | CCc1cc(C(C)=O)c[c]n1 + F[C](F)F | 104.1 |
| C-F | CCc1cc(C(C)=O)cc([C](F)F)n1 + fluorine atom ([F]) | 118.9 |
| C-H | [CH2]Cc1cc(C(C)=O)cc(C(F)(F)F)n1 + hydrogen atom ([H]) | 102.1 |
| C-H | C[CH]c1cc(C(C)=O)cc(C(F)(F)F)n1 + hydrogen atom ([H]) | 87.6 |
| C-H | CCc1[c]c(C(C)=O)cc(C(F)(F)F)n1 + hydrogen atom ([H]) | 112.9 |
| C-H | [CH2]C(=O)c1cc(CC)nc(C(F)(F)F)c1 + hydrogen atom ([H]) | 96.4 |
| C-H | CCc1cc(C(C)=O)[c]c(C(F)(F)F)n1 + hydrogen atom ([H]) | 113.9 |

CC(=O)NCNCF

| bond | radicals formed | enthalpy of homolysis (kcal/mol) |
| --- | --- | --- |
| C-C | methyl radical ([CH3]) + O=[C]NCNCF | 88.9 |
| C-N | acetyl radical (C[C]=O) + [NH]CNCF | 98.4 |
| C-N | CC([NH])=O + [CH2]NCF | 93.6 |
| C-N | [CH2]NC(C)=O + [NH]CF | 83.3 |
| C-N | CC(=O)NC[NH] + [CH2]F | 93.9 |
| C-H | [CH2]C(=O)NCNCF + hydrogen atom ([H]) | 98.3 |
| N-H | CC(=O)[N]CNCF + hydrogen atom ([H]) | 107.9 |
| C-H | CC(=O)N[CH]NCF + hydrogen atom ([H]) | 96.4 |
| N-H | CC(=O)NC[N]CF + hydrogen atom ([H]) | 102.6 |
| C-H | CC(=O)NCN[CH]F + hydrogen atom ([H]) | 100.9 |

CNCNCOc1sccc1CCl

| bond | radicals formed | enthalpy of homolysis (kcal/mol) |
| --- | --- | --- |
| C-N | methyl radical ([CH3]) + [NH]CNCOc1sccc1CCl | 82.6 |
| C-N | C[NH] + [CH2]NCOc1sccc1CCl | 77.7 |
| C-N | [CH2]NC + [NH]COc1sccc1CCl | 83.1 |
| C-N | CNC[NH] + [CH2]Oc1sccc1CCl | 88.1 |
| C-O | [CH2]NCNC + [O]c1sccc1CCl | 50.8 |
| C-O | CNCNC[O] + ClCc1[c]scc1 | 105.4 |
| C-C | CNCNCOc1[c]ccs1 + [CH2]Cl | 105.3 |
| C-Cl | [CH2]c1ccsc1OCNCNC + chlorine atom ([Cl]) | 72.5 |
| C-H | [CH2]NCNCOc1sccc1CCl + hydrogen atom ([H]) | 93.1 |
| N-H | C[N]CNCOc1sccc1CCl + hydrogen atom ([H]) | 96.8 |
| C-H | CN[CH]NCOc1sccc1CCl + hydrogen atom ([H]) | 92.1 |
| N-H | CNC[N]COc1sccc1CCl + hydrogen atom ([H]) | 100.2 |
| C-H | CNCN[CH]Oc1sccc1CCl + hydrogen atom ([H]) | 96.6 |
| C-H | CNCNCOc1s[c]cc1CCl + hydrogen atom ([H]) | 117.3 |
| C-H | CNCNCOc1sc[c]c1CCl + hydrogen atom ([H]) | 115.4 |
| C-H | CNCNCOc1sccc1[CH]Cl + hydrogen atom ([H]) | 87.7 |